Computed reaction enthalpies from bond strengths (isolated molecules, 298.15 K, bond dissociation enthalpies in kJ/mol, machine-learned potential, ±2 kJ/mol)

CC(N)CCc1ccccc1 + BrBr -> CC(N)CBr + BrCc1ccccc1: ΔH -29.4 kJ/mol
  broken: C-C in CC(N)CCc1ccccc1 327.5, Br-Br in BrBr 192.5
  formed: C-Br in CC(N)CBr 304.6, C-Br in BrCc1ccccc1 244.8